# Computed conformers (gas phase, atoms numbered as in the SMILES, hydrogens last, machine-learned potential, ±0.004 eV)

## C[Si](C)(C)[C@H]1COCCN[C@@H]1S[C@H]1CCC[C@@H]2OCC[C@H]21

conformer: shape, energy above the lowest (eV)
1: C1-Si2-C5-C6 -169°; N10-C11-S12-C13 60°; C11-S12-C13-C14 87°; S12 on C13 axial; O18 on C17 equatorial; C20 on C21 equatorial, 0.000
2: C1-Si2-C5-C6 56°; N10-C11-S12-C13 -90°; C11-S12-C13-C14 126°; S12 on C13 axial; O18 on C17 equatorial; C20 on C21 equatorial, 0.039
3: C1-Si2-C5-C6 64°; N10-C11-S12-C13 -120°; C11-S12-C13-C14 76°; S12 on C13 axial; O18 on C17 equatorial; C20 on C21 equatorial, 0.125
4: C1-Si2-C5-C6 -73°; N10-C11-S12-C13 158°; C11-S12-C13-C14 142°; S12 on C13 axial; O18 on C17 equatorial; C20 on C21 equatorial, 0.127
5: C1-Si2-C5-C6 50°; N10-C11-S12-C13 148°; C11-S12-C13-C14 97°; S12 on C13 axial; O18 on C17 equatorial; C20 on C21 equatorial, 0.167

## C=C(C)/C=N/C(=O)CCF

1: C1-C2-C4-N5 179°; C4-N5-C6-O7 -49°; N5-C6-C8-C9 -159°; C6-C8-C9-F10 70°, 0.000
2: C1-C2-C4-N5 -180°; C4-N5-C6-O7 1°; N5-C6-C8-C9 179°; C6-C8-C9-F10 179°, 0.041
3: C1-C2-C4-N5 -180°; C4-N5-C6-O7 46°; N5-C6-C8-C9 -78°; C6-C8-C9-F10 179°, 0.045